Enthalpies of isomers (calculated, isolated molecules, 298.15 K, ±1.3 kJ/mol)

**C15H15N3O2**

| isomer | relative enthalpy (kJ/mol) |
| --- | --- |
| Oc1ccnc(OC/C=C\[C@H]2CCc3nnccc32)c1 | 0 |
| Oc1ccnc(OC/C=C/[C@H]2CCc3nnccc32)c1 | 0 |

**C6H12O**

| isomer | relative enthalpy (kJ/mol) |
| --- | --- |
| OC1CCCCC1 (cyclohexanol) | 0 |
| CCCC(=O)CC | 9 |
| CCC[C@H](C)C=O | 36 |
| C[C@H]1CCCOC1 | 38 |
| CC1CCOCC1 | 47 |
| C=CC[C@H](O)CC | 75 |
| CC[C@H]1CC[C@@H]1O | 91 |
| OCCC1CCC1 ((2-hydroxyethyl)cyclobutane) | 113 |
| C=CC[C@H](C)OC | 123 |
| CC[C@H](C)[C@@H]1CO1 | 127 |
| CO[C@H]1CC[C@@H]1C | 132 |
| COCCC1CC1 | 160 |

**C14H28N4O2S2**

| isomer | relative enthalpy (kJ/mol) |
| --- | --- |
| O=S(=O)(NC1CCCC1)[C@H]1CNC[C@H]2NCCCN[C@@H]2SC1 | 0 |
| O=S(=O)(NC1CCCC1)[C@H]1CNC[C@H]2NCCCN[C@H]2SC1 | 2 |
| O=S(=O)(NC1CCCC1)[C@H]1CNC[C@@H]2NCCCN[C@H]2SC1 | 5 |
| O=S(=O)(NC1CCCC1)[C@H]1CNC[C@@H]2NCCCN[C@@H]2SC1 | 9 |

**C13H23Cl2NO4S2**

| isomer | relative enthalpy (kJ/mol) |
| --- | --- |
| CN[C@]1(C(=O)O)S[C@@]1(Cl)C(C)(C)C[C@](C)(CCl)CS(C)(=O)=O | 0 |
| CN[C@]1(C(=O)O)S[C@@]1(Cl)C(C)(C)C[C@@](C)(CCl)CS(C)(=O)=O | 8 |
| CN[C@]1(C(=O)O)S[C@]1(Cl)C(C)(C)C[C@@](C)(CCl)CS(C)(=O)=O | 14 |
| CN[C@]1(C(=O)O)S[C@]1(Cl)C(C)(C)C[C@](C)(CCl)CS(C)(=O)=O | 26 |

**C9H16OSSi**

| isomer | relative enthalpy (kJ/mol) |
| --- | --- |
| C=C/C=C(\C(=O)SC)[Si](C)(C)C | 0 |
| C=C/C=C(/C(=O)SC)[Si](C)(C)C | 1 |

**C13H16F3NO5S**

| isomer | relative enthalpy (kJ/mol) |
| --- | --- |
| O=S(=O)(CCO[C@]1(CCO)C[C@H]1OC(F)(F)F)c1cccnc1 | 0 |
| O=S(=O)(CCO[C@]1(CCO)C[C@@H]1OC(F)(F)F)c1cccnc1 | 5 |

**C12H10BrN**

| isomer | relative enthalpy (kJ/mol) |
| --- | --- |
| N#Cc1ccc(/C(=C/Br)C2CC2)cc1 | 0 |
| N#Cc1ccc(/C(=C\Br)C2CC2)cc1 | 5 |

**C4H9NO2Si**

| isomer | relative enthalpy (kJ/mol) |
| --- | --- |
| CC(=O)OC/N=C/[SiH3] | 0 |
| CC(=O)OC/N=C\[SiH3] | 3 |